# Conformers (calculated, isolated molecules, atoms numbered as in the SMILES, hydrogens last, from a machine-learned potential, ±0.004 eV)

## COC[C@@H]1C(=O)NC(=O)[C@H]1C

conformer: shape | ΔE (eV)
1: C1-O2-C3-C4 -174°; O2-C3-C4-C5 64° | 0.000
2: C1-O2-C3-C4 180°; O2-C3-C4-C5 -180° | 0.023

## CN(C)CBBr

1: C1-N2-C4-B5 170°; N2-C4-B5-Br6 173° | 0.000
2: C1-N2-C4-B5 -165°; N2-C4-B5-Br6 12° | 0.016
3: C1-N2-C4-B5 62°; N2-C4-B5-Br6 180° | 0.082